Computed bond strengths (gas phase, 298.15 K, machine-learned potential, ±0.02 eV)

**NC(=O)CC=CC(=O)CCc1ccccc1**

bond  radicals formed                                        bond dissociation enthalpy (eV)
N-H   [NH]C(=O)CC=CC(=O)CCc1ccccc1 + [H] (hydrogen atom)     4.922
C-H   NC(=O)CC=CC(=O)CCc1c[c]ccc1 + [H] (hydrogen atom)      4.898
C-H   NC(=O)CC=CC(=O)CCc1cc[c]cc1 + [H] (hydrogen atom)      4.898
C-H   NC(=O)CC=CC(=O)CCc1[c]cccc1 + [H] (hydrogen atom)      4.888
C-H   NC(=O)C[C]=CC(=O)CCc1ccccc1 + [H] (hydrogen atom)      4.671
C-H   NC(=O)CC=[C]C(=O)CCc1ccccc1 + [H] (hydrogen atom)      4.649
C-C   [CH2]CC(=O)C=CCC(N)=O + [c]1ccccc1 (phenyl radical)    4.470
C-N   [NH2] (amino radical) + O=[C]CC=CC(=O)CCc1ccccc1       4.368
C-C   [CH2]C(N)=O + [CH]=CC(=O)CCc1ccccc1                    4.335
C-C   [CH]=CCC(N)=O + O=[C]CCc1ccccc1                        4.285
C-H   NC(=O)CC=CC(=O)[CH]Cc1ccccc1 + [H] (hydrogen atom)     3.980
C-H   NC(=O)CC=CC(=O)C[CH]c1ccccc1 + [H] (hydrogen atom)     3.843
C-C   NC(=O)CC=C[C]=O + [CH2]Cc1ccccc1                       3.763
C-H   NC(=O)[CH]C=CC(=O)CCc1ccccc1 + [H] (hydrogen atom)     3.611
C-C   [CH2]C(=O)C=CCC(N)=O + [CH2]c1ccccc1 (benzyl radical)  3.126
C-C   N[C]=O + [CH2]C=CC(=O)CCc1ccccc1                       3.113

**NC(=O)CC=CC(=O)CCl**

bond  radicals formed                              bond dissociation enthalpy (eV)
N-H   [NH]C(=O)CC=CC(=O)CCl + [H] (hydrogen atom)  4.974
C-H   NC(=O)CC=[C]C(=O)CCl + [H] (hydrogen atom)   4.725
C-H   NC(=O)C[C]=CC(=O)CCl + [H] (hydrogen atom)   4.665
C-N   [NH2] (amino radical) + O=[C]CC=CC(=O)CCl    4.373
C-C   [CH2]C(N)=O + [CH]=CC(=O)CCl                 4.328
C-C   [CH]=CCC(N)=O + O=[C]CCl                     4.247
C-H   NC(=O)CC=CC(=O)[CH]Cl + [H] (hydrogen atom)  3.985
C-H   NC(=O)[CH]C=CC(=O)CCl + [H] (hydrogen atom)  3.568
C-C   NC(=O)CC=C[C]=O + [CH2]Cl                    3.505
C-Cl  [CH2]C(=O)C=CCC(N)=O + [Cl] (chlorine atom)  3.247
C-C   N[C]=O + [CH2]C=CC(=O)CCl                    3.047